Vibrations, calculated (isolated molecules, harmonic)

CCc1cc(NN)n(C(=O)O)n1, C6H10N4O2

Frequencies (harmonic, cm-1): 34, 84, 98, 139, 157, 180, 188, 248, 258, 322, 364, 406, 427, 480, 566, 613, 671, 698, 709, 719, 732, 760, 776, 799, 855, 947, 975, 1021, 1083, 1100, 1111, 1179, 1215, 1237, 1286, 1296, 1343, 1355, 1363, 1416, 1458, 1468, 1490, 1506, 1507, 1528, 1588, 1631, 1694, 1847, 3045, 3051, 3102, 3126, 3128, 3270, 3458, 3560, 3590, 3600
Zero-point energy: 466 kJ/mol
Entropy at 298.15 K (vibrations below 60 cm^-1 counted as 60): 445.7 J/(mol K)
Rotational constants (GHz): 1.223, 0.740, 0.481

S=C(Cc1ccncc1)c1ccc(Cl)cc1, C13H10ClNS

Frequencies (harmonic, cm-1): 17, 25, 47, 72, 102, 151, 204, 251, 254, 302, 325, 383, 407, 414, 432, 480, 491, 530, 596, 638, 671, 678, 728, 743, 773, 809, 831, 841, 860, 887, 901, 973, 981, 997, 1006, 1008, 1028, 1037, 1093, 1107, 1122, 1130, 1168, 1206, 1211, 1225, 1244, 1257, 1305, 1311, 1326, 1348, 1374, 1434, 1446, 1481, 1526, 1530, 1608, 1609, 1633, 1644, 3048, 3105, 3169, 3175, 3186, 3197, 3201, 3207, 3216, 3220
Zero-point energy: 514 kJ/mol
Entropy at 298.15 K (vibrations below 60 cm^-1 counted as 60): 494.4 J/(mol K)
Rotational constants (GHz): 0.625, 0.248, 0.195

C#C[C@@](C)(CBr)c1nnnc(N(C)C)c1SC, C11H15BrN4S

Frequencies (harmonic, cm-1): 22, 40, 63, 71, 88, 102, 112, 118, 140, 171, 177, 189, 193, 236, 250, 270, 285, 292, 305, 323, 369, 384, 395, 427, 467, 506, 543, 573, 586, 607, 645, 664, 689, 696, 724, 789, 817, 844, 872, 939, 960, 983, 988, 1018, 1052, 1069, 1084, 1093, 1126, 1153, 1174, 1176, 1210, 1225, 1268, 1273, 1297, 1348, 1352, 1415, 1431, 1450, 1464, 1468, 1479, 1489, 1493, 1493, 1496, 1501, 1508, 1512, 1524, 1564, 2166, 3007, 3025, 3053, 3057, 3091, 3103, 3112, 3143, 3149, 3157, 3163, 3167, 3167, 3198, 3460
Zero-point energy: 654 kJ/mol
Entropy at 298.15 K (vibrations below 60 cm^-1 counted as 60): 592.6 J/(mol K)
Rotational constants (GHz): 0.488, 0.252, 0.236

C#C[C@@H]1S[C@@]2(C(=O)O)[C@@H]([C@@H]1/C=N/O)[C@@H](F)N[C@H]2N, C10H12FN3O3S

Frequencies (harmonic, cm-1): 43, 53, 58, 69, 116, 124, 144, 170, 180, 188, 199, 248, 269, 302, 310, 330, 355, 371, 387, 416, 436, 454, 472, 511, 537, 580, 586, 614, 652, 660, 667, 708, 733, 743, 753, 818, 828, 862, 882, 888, 964, 967, 977, 981, 995, 1028, 1067, 1124, 1136, 1155, 1168, 1182, 1195, 1199, 1260, 1272, 1285, 1296, 1308, 1324, 1353, 1371, 1378, 1385, 1397, 1446, 1456, 1469, 1662, 1694, 1802, 2171, 3071, 3083, 3110, 3117, 3122, 3161, 3460, 3498, 3568, 3590, 3770, 3841
Zero-point energy: 596 kJ/mol
Entropy at 298.15 K (vibrations below 60 cm^-1 counted as 60): 553.3 J/(mol K)
Rotational constants (GHz): 0.558, 0.326, 0.294

C#C[C@@H]1S[C@@]2(C(=O)O)[C@@H]([C@H]1/C=N\O)[C@@H](F)N[C@@H]2N, C10H12FN3O3S

Frequencies (harmonic, cm-1): 25, 56, 69, 91, 104, 108, 129, 153, 186, 193, 232, 247, 270, 315, 342, 355, 381, 397, 415, 426, 440, 451, 471, 519, 551, 589, 628, 651, 665, 670, 710, 718, 749, 801, 805, 813, 875, 890, 897, 919, 945, 955, 994, 1013, 1036, 1065, 1085, 1095, 1110, 1146, 1166, 1201, 1223, 1231, 1260, 1268, 1283, 1300, 1329, 1337, 1363, 1369, 1377, 1387, 1399, 1437, 1471, 1479, 1658, 1707, 1799, 2178, 3038, 3064, 3095, 3104, 3155, 3178, 3348, 3462, 3503, 3548, 3607, 3843
Zero-point energy: 598 kJ/mol
Entropy at 298.15 K (vibrations below 60 cm^-1 counted as 60): 546.9 J/(mol K)
Rotational constants (GHz): 0.515, 0.358, 0.294

C#C[C@@H]1S[C@]2(C(=O)O)[C@@H]([C@@H]1/C=N/O)[C@H](F)N[C@@H]2N, C10H12FN3O3S

Frequencies (harmonic, cm-1): 30, 39, 61, 85, 104, 116, 141, 157, 177, 195, 227, 241, 260, 275, 300, 333, 370, 380, 415, 420, 432, 459, 480, 494, 504, 540, 592, 644, 651, 660, 668, 694, 710, 744, 759, 788, 817, 891, 900, 923, 952, 959, 984, 1001, 1045, 1054, 1065, 1108, 1122, 1159, 1169, 1184, 1214, 1225, 1239, 1265, 1288, 1302, 1308, 1325, 1353, 1366, 1379, 1392, 1411, 1448, 1469, 1493, 1635, 1697, 1804, 2175, 3038, 3041, 3082, 3094, 3119, 3138, 3459, 3513, 3544, 3603, 3612, 3840
Zero-point energy: 594 kJ/mol
Entropy at 298.15 K (vibrations below 60 cm^-1 counted as 60): 553.1 J/(mol K)
Rotational constants (GHz): 0.503, 0.366, 0.302